## Computed bond lengths and angles of CC#CCC(=O)C(=O)CCC(=O)O (gas phase, atoms numbered as in the SMILES, hydrogens last)

bond: length (Å)
C1-C2: 1.458
C2#C3: 1.206
C3-C4: 1.462
C4-C5: 1.514
C5=O6: 1.207
C5-C7: 1.532
C7=O8: 1.209
C7-C9: 1.505
C9-C10: 1.513
C10-C11: 1.504
C11=O12: 1.204
C11-O13: 1.345

angle: value (degrees)
C1-C2-C3: 179.0
C2-C3-C4: 172.1
C3-C4-C5: 107.4
C4-C5-O6: 124.5
C4-C5-C7: 115.9
O6-C5-C7: 119.6
C5-C7-O8: 119.4
C5-C7-C9: 116.5
O8-C7-C9: 124.0
C7-C9-C10: 111.6
C9-C10-C11: 111.6
C10-C11-O12: 125.5
C10-C11-O13: 111.6
O12-C11-O13: 122.8